# Bonds broken and formed, computed (isolated molecules, 298.15 K, bond dissociation enthalpies in kJ/mol, ±3 kJ/mol)

COCC(COc1ccccc1)OC(C)=O + N -> COCC(N)OC(C)=O + COc1ccccc1: ΔH 22 kJ/mol
  broken: C-C in COCC(COc1ccccc1)OC(C)=O 365, N-H in N 449
  formed: C-N in COCC(N)OC(C)=O 384, C-H in COc1ccccc1 408